Reaction energies, computed (isolated molecules, 298.15 K, from a machine-learned potential, ±0.6 kcal/mol)

reaction	type	reaction enthalpy (kcal/mol)	Gibbs energy of reaction (kcal/mol)
ClCOCCCCBr + Cl = COCCCCBr + ClCl	reverse of the chlorination of a saturated carbon	32.3	31.8
COCCCC(Cl)Br + Cl = COCCCCBr + ClCl	reverse of the chlorination of a saturated carbon	26.7	26.1
CCCCBr + COC = COCCCCBr + C	reverse of the exchange of groups with methane	-6.2	-4.1
COCCCCN + Br = COCCCCBr + N	reverse of the exchange of bromine for amino	-6.6	-6.9
CCBr + CCCOC = COCCCCBr + C	reverse of the exchange of groups with methane	-3.4	-0.8
C=CCCOC + Br = COCCCCBr	reverse of the loss of hydrogen bromide	-17.7	-6.5
COCCCCCl + Br = COCCCCBr + Cl	reverse of the exchange of bromine for chlorine	-2.2	-2.1
[SiH3]OC([SiH3])Cl + Cl = [SiH3]CO[SiH3] + ClCl	reverse of the chlorination of a saturated carbon	31.4	30.7
CC(CSCN)=NO + O = CC(=O)CSCN + NO	reverse of the oxime formation	12.2	9.9
CC(=O)C(Cl)SCN + Cl = CC(=O)CSCN + ClCl	reverse of the chlorination of a saturated carbon	26.0	25.2
CC(=O)CS(=O)CN + O = CC(=O)CSCN + OO	reverse of the oxidation of the sulfur atom with hydrogen peroxide	51.6	49.6
CC(O)(O)CSCN = CC(=O)CSCN + O	reverse of the hydration of the carbonyl group	7.7	-4.9
CN=C(C)CSCN + O = CC(=O)CSCN + CN	reverse of the imine formation with methylamine	-0.4	-1.7
COC(C)(O)CSCN = CC(=O)CSCN + CO	reverse of the addition of methanol to the carbonyl group	8.7	-5.3
CC(C)=O + CSCN = CC(=O)CSCN + C	reverse of the exchange of groups with methane	-3.8	-1.0
CC(=O)CSC(N)Cl + Cl = CC(=O)CSCN + ClCl	reverse of the chlorination of a saturated carbon	30.8	30.3
Cc1[nH]nnc1[N+](=O)[O-] + O = Cc1cnn[nH]1 + O[N+](=O)[O-]	reverse of the nitration of the aromatic ring with nitric acid	25.6	24.2
ClCc1cnn[nH]1 + Cl = Cc1cnn[nH]1 + ClCl	reverse of the chlorination of a saturated carbon	25.2	24.6
COc1onc(F)c1Cl + Cl = COc1cc(F)no1 + ClCl	reverse of the chlorination of the aromatic ring	22.0	21.9
COc1onc(F)c1[N+](=O)[O-] + O = COc1cc(F)no1 + O[N+](=O)[O-]	reverse of the nitration of the aromatic ring with nitric acid	20.2	19.1
Fc1cc(OCCl)on1 + Cl = COc1cc(F)no1 + ClCl	reverse of the chlorination of a saturated carbon	27.7	27.2
ClC=CC1CC1 + Br = BrC=CC1CC1 + Cl	reverse of the exchange of bromine for chlorine	-1.3	-1.2
CCCC=CBr = BrC=CC1CC1 + [H][H]	reverse of the opening of the three-membered ring with hydrogen	35.2	27.2
BrCC(Br)C1CC1 = BrC=CC1CC1 + Br	reverse of the addition of hydrogen bromide to the C=C bond	17.9	7.0
ClC(Br)CC1CC1 = BrC=CC1CC1 + Cl	reverse of the addition of hydrogen chloride to the C=C bond	12.2	1.5
ClC1CC1C=CBr + Cl = BrC=CC1CC1 + ClCl	reverse of the chlorination of a saturated carbon	27.2	26.4
ClC1(C=CBr)CC1 + Cl = BrC=CC1CC1 + ClCl	reverse of the chlorination of a saturated carbon	26.7	26.2
C=CBr + CC1CC1 = BrC=CC1CC1 + C	reverse of the exchange of groups with methane	-6.8	-5.1
BrC1CC=CCC1C1CC1 = BrC=CC1CC1 + C=CC=C	reverse of the Diels-Alder reaction with 1,3-butadiene	41.8	26.6
C=C(C#N)COCCCl = C=COCC(=C)C#N + Cl	reverse of the addition of hydrogen chloride to the C=C bond	10.5	-0.3
C=C(C#N)COCC = C=COCC(=C)C#N + [H][H]	reverse of the hydrogenation of the C=C bond	27.7	19.6
C=COCC(C)(Br)C#N = C=COCC(=C)C#N + Br	reverse of the addition of hydrogen bromide to the C=C bond	13.9	3.0
C=C(C#N)COC1CC=CCC1 = C=COCC(=C)C#N + C=CC=C	reverse of the Diels-Alder reaction with 1,3-butadiene	38.2	23.6
C=CC#N + C=COCC = C=COCC(=C)C#N + C	reverse of the exchange of groups with methane	-3.4	-1.6
C=COCC(C)(O)C#N = C=COCC(=C)C#N + O	reverse of the addition of water to the C=C bond	11.6	0.1
C=C(C#N)COC(Br)CBr = C=COCC(=C)C#N + BrBr	reverse of the addition of bromine to the C=C bond	27.4	16.1
C=COC(Cl)C(=C)C#N + Cl = C=COCC(=C)C#N + ClCl	reverse of the chlorination of a saturated carbon	28.6	27.6
CC(Cl)CN=CCCN + Cl = CCCN=CCCN + ClCl	reverse of the chlorination of a saturated carbon	31.0	30.3
CC=NCCC + CCN = CCCN=CCCN + C	reverse of the exchange of groups with methane	-4.1	-1.4
CCCN=CCC(N)Cl + Cl = CCCN=CCCN + ClCl	reverse of the chlorination of a saturated carbon	33.6	33.6
CCCNCCCN = CCCN=CCCN + [H][H]	reverse of the hydrogenation of the C=N bond	18.1	9.5
C=NCCC + CCCN = CCCN=CCCN + C	reverse of the exchange of groups with methane	-10.0	-7.5
CCCC(Br)C(Br)C(F)(F)F = CCCC=CC(F)(F)F + BrBr	reverse of the addition of bromine to the C=C bond	23.1	10.9
CCCC(Br)CC(F)(F)F = CCCC=CC(F)(F)F + Br	reverse of the addition of hydrogen bromide to the C=C bond	17.6	6.3
CCC(Cl)C=CC(F)(F)F + Cl = CCCC=CC(F)(F)F + ClCl	reverse of the chlorination of a saturated carbon	29.5	28.7
CCCCC(Cl)C(F)(F)F = CCCC=CC(F)(F)F + Cl	reverse of the addition of hydrogen chloride to the C=C bond	12.7	1.7
CC + CCC=CC(F)(F)F = CCCC=CC(F)(F)F + C	reverse of the exchange of groups with methane	-2.6	-2.2
CCCCC(O)C(F)(F)F = CCCC=CC(F)(F)F + O	reverse of the addition of water to the C=C bond	10.4	-1.1
CCCC(Cl)CC(F)(F)F = CCCC=CC(F)(F)F + Cl	reverse of the addition of hydrogen chloride to the C=C bond	15.8	4.5
FC(F)(F)C=CCCCCl + Cl = CCCC=CC(F)(F)F + ClCl	reverse of the chlorination of a saturated carbon	29.0	27.8
CC + Cc1ncc(S)cn1 = CCc1ncc(S)cn1 + C	reverse of the exchange of groups with methane	-2.6	-1.3
CCc1ncc(S)c(Cl)n1 + Cl = CCc1ncc(S)cn1 + ClCl	reverse of the chlorination of the aromatic ring	31.4	30.5
Sc1cnc(CCCl)nc1 + Cl = CCc1ncc(S)cn1 + ClCl	reverse of the chlorination of a saturated carbon	28.5	27.6
CCc1ncc(S)c([N+](=O)[O-])n1 + O = CCc1ncc(S)cn1 + O[N+](=O)[O-]	reverse of the nitration of the aromatic ring with nitric acid	26.0	23.8
CC(Cl)c1ncc(S)cn1 + Cl = CCc1ncc(S)cn1 + ClCl	reverse of the chlorination of a saturated carbon	28.8	27.8
CO + COP(=O)(O)OCO = COP(=O)(OC)OCO + O	reverse of the hydrolysis of the phosphate	-3.7	-2.7
COP(=O)(OC)OC(O)Cl + Cl = COP(=O)(OC)OCO + ClCl	reverse of the chlorination of a saturated carbon	31.6	30.7
COP(=O)(OC)OC=O + [H][H] = COP(=O)(OC)OCO	reverse of the loss of hydrogen from the alcohol	-13.6	-4.5
COP(=O)(OCO)OCCl + Cl = COP(=O)(OC)OCO + ClCl	reverse of the chlorination of a saturated carbon	27.7	26.7
COP(=O)(O)OC + OCO = COP(=O)(OC)OCO + O	reverse of the hydrolysis of the phosphate	-3.6	-2.1
CC(O)(O)CC1OCOO1 = CC(=O)CC1OCOO1 + O	reverse of the hydration of the carbonyl group	7.5	-5.1
CC(O)CC1OCOO1 = CC(=O)CC1OCOO1 + [H][H]	reverse of the hydrogenation of the C=O bond	15.9	6.4
COC(C)(O)CC1OCOO1 = CC(=O)CC1OCOO1 + CO	reverse of the addition of methanol to the carbonyl group	11.2	-2.8
CC(=O)C(Cl)C1OCOO1 + Cl = CC(=O)CC1OCOO1 + ClCl	reverse of the chlorination of a saturated carbon	25.4	24.5
CC(O)(C#N)CC1OCOO1 = CC(=O)CC1OCOO1 + C#N	reverse of the addition of hydrogen cyanide to the carbonyl group	11.9	-0.3
CC(CC1OCOO1)=NO + O = CC(=O)CC1OCOO1 + NO	reverse of the oxime formation	11.3	9.4
CC + O=CCC1OCOO1 = CC(=O)CC1OCOO1 + C	reverse of the exchange of groups with methane	-10.6	-10.0
O=C(CCl)CC1OCOO1 + Cl = CC(=O)CC1OCOO1 + ClCl	reverse of the chlorination of a saturated carbon	24.5	23.9